**Conformers of CN(C=O)CCC#N, computed (gas phase, atoms numbered as in the SMILES, hydrogens last, machine-learned potential, ±0.1 kcal/mol)**

conformer: shape | relative energy (kcal/mol)
- 1: C1-N2-C3-O4 -178°; C1-N2-C5-C6 102°; N2-C5-C6-C7 -61° | 0.00
- 2: C1-N2-C3-O4 175°; C1-N2-C5-C6 -94°; N2-C5-C6-C7 176° | 1.50
- 3: C1-N2-C3-O4 -1°; C1-N2-C5-C6 73°; N2-C5-C6-C7 -178° | 2.47
- 4: C1-N2-C3-O4 1°; C1-N2-C5-C6 71°; N2-C5-C6-C7 63° | 2.52